## Conformers of CC(=O)NC1C=COC=C1, calculated (gas phase, atoms numbered as in the SMILES, hydrogens last, from a machine-learned potential, ±0.4 kJ/mol)

conformer	shape	relative energy (kJ/mol)
1	C1-C2-N4-C5 -173°; C2-N4-C5-C6 -150°	0.0
2	C1-C2-N4-C5 12°; C2-N4-C5-C6 -147°	12.0
3	C1-C2-N4-C5 -177°; C2-N4-C5-C6 -62°	15.4
4	C1-C2-N4-C5 -9°; C2-N4-C5-C6 -62°	18.5
5	C1-C2-N4-C5 0°; C2-N4-C5-C6 63°	18.6